# Calculated geometry (gas phase, Å, at the energy minimum)

## C[C@H]1C[C@H]2[C@H](CC[C@@H]2O[C@@H]2CCS[C@@H]2C(N)=O)N1, C13H22N2O2S

Rotational constants (GHz): 0.745, 0.242, 0.225

40
C[C@H]1C[C@H]2[C@H](CC[C@@H]2O[C@@H]2CCS[C@@H]2C(N)=O)N1
H 1.137 1.320 -3.268
H 0.734 -2.463 1.702
H -0.843 3.488 -1.451
H -1.485 1.465 1.267
C -1.284 -3.024 1.224
H 3.719 3.512 -1.149
N -1.336 2.680 -1.787
N -1.869 -1.845 1.865
H 0.568 -3.085 0.056
H 1.526 -0.139 -1.464
H -1.931 0.595 2.746
C 0.787 -0.008 0.867
C 0.869 1.739 -2.300
H 0.346 -0.307 2.940
H 3.536 1.214 -1.946
C -0.643 1.595 -2.181
C 2.802 2.971 -0.929
C 0.085 -2.482 0.824
H -2.316 2.568 -1.602
H 2.443 3.243 0.059
C -2.071 -3.534 0.020
H -1.196 -3.823 1.962
H -3.086 -3.809 0.312
S 1.554 3.427 -2.178
C -1.300 0.568 1.859
C -0.213 -1.050 0.352
H 3.456 1.036 -0.184
C 0.190 0.462 2.183
O 0.830 1.133 0.008
H -0.292 -1.000 -0.732
H 1.798 -0.419 0.976
C 1.545 0.918 -1.192
H -1.594 -4.416 -0.409
O -1.159 0.523 -2.452
H 0.643 1.391 2.525
H -2.865 -1.951 2.008
C 2.958 1.463 -1.055
C -1.568 -0.682 1.017
H -2.136 -2.772 -0.758
H -2.337 -0.501 0.261

## C=CC[C@H](C=C)C[C@H](C=C)S(C)(=O)=O, C11H18O2S

Rotational constants (GHz): 0.774, 0.450, 0.407

32
C=CC[C@H](C=C)C[C@H](C=C)S(C)(=O)=O
H 2.471 -0.559 3.007
H -2.851 -0.763 1.003
C -1.130 -0.002 -1.007
H 1.637 -2.117 3.288
H 0.775 -0.586 3.593
H -1.173 -1.041 -0.681
C -3.001 0.247 0.645
H 2.697 1.128 0.570
C 1.521 -1.081 2.978
H -2.368 -0.158 -2.754
H 2.700 2.989 2.154
H 0.216 1.666 -0.891
H 1.027 0.142 -1.209
H 0.861 -2.485 -3.559
C -0.466 -0.878 -3.335
C 0.309 -1.859 -2.873
O -0.310 -1.895 1.346
H -0.524 -0.731 -4.409
C 0.599 0.536 0.860
H 0.933 2.647 2.574
C 1.815 2.387 2.004
C 0.228 0.604 -0.628
O 2.004 -1.648 0.484
H -1.150 1.082 -2.868
H -0.242 0.843 1.484
C -1.320 0.055 -2.524
S 0.932 -1.173 1.315
H -2.399 1.769 -0.662
H -3.788 0.833 1.098
H 0.426 -2.071 -1.819
C -2.237 0.747 -0.325
C 1.808 1.374 1.140

## CC(C)CCc1cccc(O)c1, C11H16O

Rotational constants (GHz): 1.601, 0.512, 0.467

28
CC(C)CCc1cccc(O)c1
H -3.146 -1.051 -1.219
C -1.273 0.118 -2.915
H -0.271 0.207 -3.337
O 3.959 0.919 0.979
C 1.941 -0.265 0.756
C 0.681 1.455 2.528
H -1.767 -0.727 -3.399
C 2.020 1.656 2.215
C 0.598 -0.466 1.065
C -0.028 0.404 1.959
C -2.629 -0.169 -0.834
H 0.191 2.125 3.220
C -1.219 -0.090 -1.406
H -3.211 0.708 -1.116
C -0.160 -1.588 0.408
C -0.402 -1.339 -1.085
H 0.566 -1.263 -1.586
H -0.713 0.771 -0.959
H -2.629 -0.229 0.254
H 0.402 -2.517 0.520
H -0.909 -2.210 -1.512
H -1.069 0.255 2.211
H 2.574 2.473 2.660
H -1.829 1.020 -3.169
H 2.458 -0.925 0.071
C 2.646 0.787 1.326
H 4.329 1.674 1.442
H -1.110 -1.733 0.923

## CCN1CC[C@]2(/C=C\Cc3ncns3)CCCN[C@H]12, C14H22N4S

Rotational constants (GHz): 0.504, 0.269, 0.229

41
CCN1CC[C@]2(/C=C\Cc3ncns3)CCCN[C@H]12
C -0.318 0.208 -2.878
C 0.478 -0.773 2.498
H -3.312 2.398 0.300
H -0.253 0.477 -3.926
H -0.943 2.585 0.990
N 3.045 -2.757 -2.295
C -0.110 1.278 -0.501
H 0.262 0.392 4.293
H 1.278 2.852 0.094
H -2.397 0.738 1.873
H -1.667 -1.388 0.839
C 0.722 -2.024 -2.481
H -0.483 -1.281 2.598
H 1.189 -1.500 2.069
C -1.183 2.279 -0.031
C -0.263 -0.026 0.301
C -0.552 -1.249 -2.601
H -1.131 -1.380 -1.687
N -1.619 -0.515 0.333
H 0.995 -1.199 4.546
H -1.131 3.170 -0.661
H 1.943 0.103 3.836
H 1.869 1.684 2.080
C 1.283 1.771 -0.040
H 0.360 -0.818 -0.146
C -2.601 0.440 0.837
H 2.382 -4.712 -2.100
H 0.032 2.183 -2.449
C 2.110 -3.675 -2.231
H -2.849 1.383 -1.068
C 1.559 1.021 1.274
S 2.282 -1.307 -2.495
H -1.129 -1.695 -3.413
H 2.044 1.532 -0.782
N 0.301 0.355 1.604
C -0.144 1.206 -2.003
N 0.796 -3.324 -2.330
C -2.578 1.671 -0.050
C 0.950 -0.342 3.875
H 2.359 0.280 1.123
H -3.578 -0.041 0.806

## N#Cc1ccc(-c2ccncc2)[nH]1, C10H7N3

Rotational constants (GHz): 2.576, 0.406, 0.355

20
N#Cc1ccc(-c2ccncc2)[nH]1
C -1.399 -2.316 1.568
C 0.597 3.960 0.346
N 0.124 1.577 0.433
H -1.511 -0.185 1.683
C 0.920 2.274 -1.526
C 0.210 0.471 -0.365
C 0.701 0.883 -1.592
H -2.077 -2.466 2.399
H -0.132 1.577 1.404
H 0.989 -1.935 -1.347
N 0.620 5.002 0.854
C 0.295 -2.003 -0.522
C -0.109 -3.244 -0.053
C -0.189 -0.851 0.100
H 0.853 0.251 -2.449
C -1.065 -1.028 1.172
C 0.562 2.679 -0.256
H 0.261 -4.146 -0.524
N -0.940 -3.421 0.978
H 1.287 2.920 -2.304